## Bond dissociation enthalpies, calculated (gas phase, 298.15 K, from a machine-learned potential, ±0.5 kcal/mol)

### O=NC(F)CC1CCC1

bond: radicals formed | bond dissociation enthalpy (kcal/mol)
C-H: O=NC(F)CC1[CH]CC1 + [H] | 100.6
C-H: O=NC(F)CC1C[CH]C1 + [H] | 100.2
C-H: O=NC(F)C[C]1CCC1 + [H] | 98.7
C-H: O=NC(F)[CH]C1CCC1 + [H] | 96.4
C-C: [CH2]C(F)N=O + [CH]1CCC1 | 89.9
C-F: O=N[CH]CC1CCC1 + [F] | 83.6
C-H: O=N[C](F)CC1CCC1 + [H] | 71.7
C-C: O=N[CH]F + [CH2]C1CCC1 | 64.3
C-N: [N]=O + F[CH]CC1CCC1 | 41.1

### O=CC1CCCC1S

C-H: O=CC1C[CH]CC1S + [H] | 97.4
C-H: O=CC1CC[CH]C1S + [H] | 96.6
C-H: O=CC1[CH]CCC1S + [H] | 96.5
C-H: O=CC1CCC[C]1S + [H] | 90.3
C-H: O=[C]C1CCCC1S + [H] | 89.6
S-H: O=CC1CCCC1[S] + [H] | 87.3
C-H: O=C[C]1CCCC1S + [H] | 84.6
C-C: [CH]=O + SC1[CH]CCC1 | 80.0
C-S: O=CC1[CH]CCC1 + [SH] | 71.9

### O=[N+]([O-])N1CCC(Cl)CC1

C-H: O=[N+]([O-])N1C[CH]C(Cl)CC1 + [H] | 99.9
C-H: O=[N+]([O-])N1CC[C](Cl)CC1 + [H] | 97.2
C-H: O=[N+]([O-])N1[CH]CC(Cl)CC1 + [H] | 94.5
C-Cl: O=[N+]([O-])N1CC[CH]CC1 + [Cl] | 85.5
N-N: O=[N+][O-] + ClC1CC[N]CC1 | 48.8

### CCCC(=O)OCBr

C-H: [CH2]CCC(=O)OCBr + [H] | 102.0
C-H: CCCC(=O)O[CH]Br + [H] | 99.5
C-H: C[CH]CC(=O)OCBr + [H] | 99.2
C-O: CCC[C]=O + [O]CBr | 96.7
C-C: [CH2]CC + O=[C]OCBr | 95.3
C-H: CC[CH]C(=O)OCBr + [H] | 93.9
C-C: [CH3] + [CH2]CC(=O)OCBr | 89.9
C-O: CCCC([O])=O + [CH2]Br | 86.8
C-C: [CH2]C + [CH2]C(=O)OCBr | 85.7
C-Br: [CH2]OC(=O)CCC + [Br] | 68.2

### CCCOC(=O)C[N+](=O)[O-]

C-H: [CH2]CCOC(=O)C[N+](=O)[O-] + [H] | 102.4
C-O: CCC[O] + O=[C]C[N+](=O)[O-] | 101.1
C-H: C[CH]COC(=O)C[N+](=O)[O-] + [H] | 99.8
C-H: CCCOC(=O)[CH][N+](=O)[O-] + [H] | 99.8
C-H: CC[CH]OC(=O)C[N+](=O)[O-] + [H] | 99.1
C-O: [CH2]CC + [O]C(=O)C[N+](=O)[O-] | 94.2
C-C: [CH3] + [CH2]COC(=O)C[N+](=O)[O-] | 91.3
C-C: [CH2]C + [CH2]OC(=O)C[N+](=O)[O-] | 91.0
C-C: CCCO[C]=O + [CH2][N+](=O)[O-] | 88.5
C-N: [CH2]C(=O)OCCC + O=[N+][O-] | 52.8

### O=CC1CCN(CO)C1

O-H: [O]CN1CCC(C=O)C1 + [H] | 105.1
C-H: O=CC1[CH]CN(CO)C1 + [H] | 98.0
C-H: O=CC1CCN([CH]O)C1 + [H] | 94.0
C-H: O=CC1C[CH]N(CO)C1 + [H] | 91.6
C-O: [CH2]N1CCC(C=O)C1 + [OH] | 90.4
C-H: O=CC1[CH]N(CO)CC1 + [H] | 89.9
C-H: O=[C]C1CCN(CO)C1 + [H] | 89.6
C-H: O=C[C]1CCN(CO)C1 + [H] | 86.9
C-C: [CH]=O + OCN1C[CH]CC1 | 81.0
C-N: O=CC1CC[N]C1 + [CH2]O | 79.1